Distorted molecules: computed positions (bohr) and forces (hartree/bohr, ±0.00018); atoms in the order of the SMILES, hydrogens last

C[Si](C)(C)O/C=C\C1CCC1

Energy above the relaxed shape: 0.0484 hartree

atom  x (bohr)  y (bohr)  z (bohr)  Fx (hartree/bohr)  Fy (hartree/bohr)  Fz (hartree/bohr)
C1    -4.512    -1.706    4.042     0.0005             0.0007             -0.0012
Si2   -1.052    -2.264    3.774     -0.0020            0.0022             0.0038
C3    0.574     -1.164    6.693     0.0006             0.0013             -0.0014
C4    -0.334    -5.623    3.103     0.0005             0.0006             -0.0002
O5    0.059     -0.696    1.294     0.0082             -0.0652            -0.0207
C6    0.117     1.661     0.743     -0.0547            0.0454             0.2125
C7    0.542     3.063     -1.076    0.0302             0.0433             -0.1254
C8    1.168     1.814     -3.505    0.0040             0.0077             -0.0158
C9    3.519     2.721     -4.999    0.0000             -0.0016            -0.0010
C10   2.022     2.277     -7.462    0.0003             0.0003             -0.0009
C11   -0.422    2.455     -5.882    0.0002             -0.0017            -0.0009
H12   -4.927    0.294     4.323     0.0004             -0.0001            -0.0001
H13   -5.309    -2.739    5.639     0.0006             -0.0003            0.0000
H14   -5.488    -2.319    2.336     -0.0004            -0.0001            -0.0002
H15   -0.113    -2.197    8.340     -0.0002            -0.0007            -0.0004
H16   2.610     -1.456    6.561     0.0001             -0.0001            0.0002
H17   0.246     0.841     7.044     0.0000             -0.0005            -0.0006
H18   -0.972    -6.830    4.649     0.0000             0.0005             -0.0001
H19   -1.271    -6.248    1.380     -0.0001            -0.0001            -0.0004
H20   1.692     -5.909    2.869     0.0000             -0.0001            -0.0001
H21   -0.410    2.914     2.794     0.0131             -0.0276            -0.0531
H22   0.486     5.108     -1.032    -0.0016            -0.0046            0.0063
H23   1.247     -0.229    -3.253    0.0001             -0.0001            -0.0005
H24   5.285     1.707     -4.718    0.0003             0.0001             -0.0003
H25   3.837     4.733     -4.682    -0.0001            0.0000             0.0002
H26   2.277     3.610     -9.007    0.0000             -0.0002            0.0001
H27   2.310     0.365     -8.172    0.0000             0.0003             0.0002
H28   -1.105    4.397     -5.788    0.0000             0.0001             0.0002
H29   -1.991    1.209     -6.349    0.0000             0.0004             -0.0003

C[Si](C)(C)N[C@@H](CN)C(=O)O

Energy above the relaxed shape: 0.2743 hartree

atom  x (bohr)  y (bohr)  z (bohr)  Fx (hartree/bohr)  Fy (hartree/bohr)  Fz (hartree/bohr)
C1    -4.303    -1.672    -1.323    -0.0645            0.1305             -0.0528
Si2   -1.155    -0.824    -2.760    -0.0123            -0.1624            0.0706
C3    -0.652    -3.188    -5.310    0.1875             0.0067             0.1440
C4    -1.265    2.104     -3.577    0.0356             0.1788             -0.1089
N5    1.068     -1.484    -0.352    -0.0305            0.0463             0.0274
C6    2.075     0.253     1.552     -0.1086            0.1072             -0.0517
C7    0.201     0.657     3.771     -0.0337            -0.1124            0.0492
N8    0.861     2.629     5.553     -0.0426            0.0062             0.0346
C9    4.677     -0.009    2.153     -0.0287            0.1167             0.1479
O10   6.179     -1.277    1.401     0.1007             -0.0964            -0.0741
O11   5.563     1.640     4.521     -0.0537            -0.0174            -0.0386
H12   -4.470    -3.131    -0.220    -0.0043            -0.0986            0.0479
H13   -5.900    -1.688    -3.096    0.0406             -0.0026            0.0527
H14   -5.250    -0.150    0.345     0.0285             -0.0284            -0.0545
H15   -0.152    -5.082    -4.196    -0.0161            0.0367             -0.0291
H16   -1.724    -3.379    -6.688    -0.1021            -0.0197            -0.1253
H17   1.493     -2.516    -6.056    -0.0551            -0.0204            0.0122
H18   -1.581    3.618     -2.217    -0.0053            -0.0041            -0.0006
H19   0.693     2.729     -4.603    -0.0384            -0.0156            0.0268
H20   -2.537    2.409     -5.332    0.0107             -0.0047            0.0332
H21   2.547     -2.442    -0.523    0.0555             -0.0636            -0.0332
H22   1.907     2.506     0.514     0.0151             -0.0517            0.0278
H23   -2.200    0.314     3.075     0.0779             0.0201             0.0171
H24   0.546     -1.156    5.192     -0.0142            0.0304             -0.0441
H25   -0.095    2.461     7.392     0.0251             -0.0052            -0.0514
H26   -0.045    4.044     4.761     -0.0031            0.0424             -0.0023
H27   3.941     2.425     5.350     0.0359             -0.0188            -0.0248